Deprotonation enthalpies, computed (gas phase, 298.15 K, from a machine-learned potential, ±1.8 kJ/mol)

**CS(=O)(=O)C=NO**

ion formed	atom	deprotonation enthalpy (kJ/mol)
CS(=O)(=O)C=N[O-]	O	1408.8
[CH2-]S(=O)(=O)C=NO	C	1464.6

**C=CCNC=CC(N)=O**

ion formed	atom	deprotonation enthalpy (kJ/mol)
C=CC[N-]C=CC(N)=O	N	1469.7
C=CCNC=CC([NH-])=O	N	1507.4

**O=C(O)CNO**

ion formed	atom	deprotonation enthalpy (kJ/mol)
O=C([O-])CNO	O	1388.9

**C#Cc1nocc1CC**

ion formed	atom	deprotonation enthalpy (kJ/mol)
[C-]#Cc1nocc1CC	C	1521.1

**O=S(=O)(CO)NCBr**

ion formed	atom	deprotonation enthalpy (kJ/mol)
O=S(=O)(C[O-])NCBr	O	1433.1

**O=C(CB(O)O)OO**

ion formed	atom	deprotonation enthalpy (kJ/mol)
O=C([CH-]B(O)O)OO	C	1407.0
O=C(CB([O-])O)OO	O	1451.6
O=C(CB(O)O)O[O-]	O	1461.7

**C=CNCC(=O)O**

ion formed	atom	deprotonation enthalpy (kJ/mol)
C=CNCC(=O)[O-]	O	1403.4
C=C[N-]CC(=O)O	N	1470.6
C=CN[CH-]C(=O)O	C	1516.8

**OCOO**

ion formed	atom	deprotonation enthalpy (kJ/mol)
[O-]COO	O	1485.9
[O-]OCO	O	1501.2

**COC(N)CCN**

ion formed	atom	deprotonation enthalpy (kJ/mol)
COC([NH-])CCN	N	1585.2
COC(N)CC[NH-]	N	1642.0